Enthalpies of isomers, calculated (isolated molecules, 298.15 K):

C9H12FO4P (±0.7 kcal/mol):

isomer: enthalpy above the lowest of these (kcal/mol)
COP(=O)(OC)Oc1cccc(CF)c1: 2.0
COP(=O)(OC)OCc1ccc(F)cc1: 0.0

C13H12F3N3O2S (±0.9 kcal/mol):

C=Cc1nc2c(s1)C[C@@](COc1cc[nH]n1)(OC(F)(F)F)C2: 35.8
CCc1snc(CNC(=O)c2ccncc2)c1OC(F)(F)F: 0.0

C8H13NO (±0.5 kcal/mol):

CN(C)CC=C=C[C@@H]1CO1: 69.0
CN(C)C=C=CC[C@@H]1CO1: 67.0
C#CCC/C(O)=C/N(C)C: 48.7
CC#C/C=C(/O)CN(C)C: 42.8
C=CCC[C@@](N)(O)C#CC: 38.6
CC(=O)CC=C=CN(C)C: 38.3
CC(=O)NC=C=CC(C)C: 13.0
N/C=C\C(=O)CC1CCC1: 9.3
CC(=O)N/C(C)=C\C1CC1: 7.2
C/C(=C/C(N)=O)C1CCC1: 3.5
CC(C)(C)/C=C(\O)CC#N: 2.7
C=CC/C(C)=C\NC(C)=O: 0.0

C9H16O2Si (±0.2 kcal/mol):

C=C[C@@H](O)/C=C\C(=O)[Si](C)(C)C: 0.9
C=C[C@@H](O)/C=C/C(=O)[Si](C)(C)C: 0.0